## Proton affinities of CCc1cccc(C(=O)OC)c1N(C(=O)O)c1ccnnc1 (calculated, gas phase, 298.15 K, ±0.7 kcal/mol)

ion formed	atom	proton affinity (kcal/mol)
CCc1cccc(C(=O)OC)c1N(C(=O)O)c1cc[nH+]nc1	N	236.0
CCc1cccc(C(=O)OC)c1N(C(=O)O)c1ccn[nH+]c1	N	233.5
CCc1cccc(C(=O)OC)c1N(C(O)=[OH+])c1ccnnc1	O	207.1
CCc1cccc(C(=[OH+])OC)c1N(C(=O)O)c1ccnnc1	O	203.0